**Electron affinities of radicals (computed, isolated molecules, 298.15 K, ±2 kJ/mol)**

radical: anion | electron affinity (kJ/mol)
[CH2]C(=O)OC1CCCCC1SC: [CH2-]C(=O)OC1CCCCC1SC | 187.1
CSC1CCCCC1[S]: CSC1CCCCC1[S-] | 221.2